## Proton affinity by substituent (computed, gas phase, 298.15 K, ±0.02 eV)

substituent	molecule	product	proton affinity (eV)
fluoro	NC(C=O)C(=O)NCF	[NH3+]C(C=O)C(=O)NCF	9.137
chloro	NC(C=O)C(=O)NCCl	[NH3+]C(C=O)C(=O)NCCl	9.152
bromo	NC(C=O)C(=O)NCBr	[NH3+]C(C=O)C(=O)NCBr	9.153
methylsulfonyl	CS(=O)(=O)CNC(=O)C(N)C=O	CS(=O)(=O)CNC(=O)C([NH3+])C=O	9.280
methylthio	CSCNC(=O)C(N)C=O	CSCNC(=O)C([NH3+])C=O	9.318
ethynyl	C#CCNC(=O)C(N)C=O	C#CCNC(=O)C([NH3+])C=O	9.334
H	CNC(=O)C(N)C=O	CNC(=O)C([NH3+])C=O	9.377
amino	NCNC(=O)C(N)C=O	NCNC(=O)C([NH3+])C=O	9.393
carboxy	NC(C=O)C(=O)NCC(=O)O	[NH3+]C(C=O)C(=O)NCC(=O)O	9.405
methyl	CCNC(=O)C(N)C=O	CCNC(=O)C([NH3+])C=O	9.417
isopropyl	CC(C)CNC(=O)C(N)C=O	CC(C)CNC(=O)C([NH3+])C=O	9.444
tert-butyl	CC(C)(C)CNC(=O)C(N)C=O	CC(C)(C)CNC(=O)C([NH3+])C=O	9.461
acetoxy	CC(=O)OCNC(=O)C(N)C=O	CC(=O)OCNC(=O)C([NH3+])C=O	9.464
phenyl	NC(C=O)C(=O)NCc1ccccc1	[NH3+]C(C=O)C(=O)NCc1ccccc1	9.465
hydroxymethyl	NC(C=O)C(=O)NCCO	[NH3+]C(C=O)C(=O)NCCO	9.479
methoxycarbonyl	COC(=O)CNC(=O)C(N)C=O	COC(=O)CNC(=O)C([NH3+])C=O	9.489
acetyl	CC(=O)CNC(=O)C(N)C=O	CC(=O)CNC(=O)C([NH3+])C=O	9.503
acetamido	CC(=O)NCNC(=O)C(N)C=O	CC(=O)NCNC(=O)C([NH3+])C=O	9.508
carbamoyl	NC(=O)CNC(=O)C(N)C=O	NC(=O)CNC(=O)C([NH3+])C=O	9.512
aminomethyl	NCCNC(=O)C(N)C=O	NCCNC(=O)C([NH3+])C=O	9.658